**Computed acidities (gas phase, 298.15 K, ±2 kJ/mol)**

CCN1CCOC(O)C1:

| ion formed | atom | deprotonation enthalpy (kJ/mol) |
| --- | --- | --- |
| CCN1CCOC([O-])C1 | O | 1529.9 |

CCN1CCOC(OC(C)=O)C1:

| ion formed | atom | deprotonation enthalpy (kJ/mol) |
| --- | --- | --- |
| [CH2-]C(=O)OC1CN(CC)CCO1 | C | 1540.4 |